## Tautomeric equilibria, calculated (gas phase, 298.15 K, ±0.5 kcal/mol)

tautomer A	tautomer B	ΔH (A to B) (kcal/mol)	ΔG (A to B) (kcal/mol)	B at equilibrium (%)
OC1=CC(O)CN1Cl	O=C1CC(O)CN1Cl	-20.0	-19.6	>99
N#CCC(O)C(O)=C1CO1	N#CCC(=O)C(O)C1CO1	-19.7	-19.2	>99
N#CCC(O)=C(O)C1CO1	N#CCC(=O)C(O)C1CO1	-6.1	-6.1	>99
N#CC=C(O)C(O)C1CO1	N#CCC(=O)C(O)C1CO1	-2.7	-3.2	>99
N#CCC(O)C(=O)C1CO1	N#CCC(=O)C(O)C1CO1	0.5	0.7	25
C=C(O)C=CCl	CC(=O)C=CCl	-9.4	-10.0	>99
N=C(O)C1CCCC(N)N1	NC(=O)C1CCCC(N)N1	-12.7	-13.2	>99
NC(O)=C1CCCC(N)N1	NC(=O)C1CCCC(N)N1	-21.3	-21.4	>99
C=C(O)NC=CCCl	CC(=O)NC=CCCl	-24.2	-24.5	>99
CC(O)=NC=CCCl	CC(=O)NC=CCCl	-12.1	-12.2	>99
CC(=O)N=CCCCl	CC(=O)NC=CCCl	-6.5	-6.5	>99
C=C(O)N=CCCCl	CC(=O)NC=CCCl	-22.4	-23.2	>99
CC(=O)N=c1cc[nH]cc1C	CC(=O)Nc1ccncc1C	-15.2	-15.3	>99
C=C(O)N=c1cc[nH]cc1C	CC(=O)Nc1ccncc1C	-32.9	-33.7	>99
CC(O)=Nc1ccncc1C	CC(=O)Nc1ccncc1C	-9.5	-9.7	>99
C=C(O)Nc1ccncc1C	CC(=O)Nc1ccncc1C	-23.3	-24.0	>99
CC#CC(=C=O)C=C(N)O	CC#CC(=C=O)CC(N)=O	-20.0	-20.2	>99
CC#CC(=C=O)CC(=N)O	CC#CC(=C=O)CC(N)=O	-12.9	-13.1	>99